## Computed bonds broken and formed (isolated molecules, 298.15 K, bond dissociation enthalpies in kJ/mol, ±2 kJ/mol)

CC(=O)C1C(Br)C1CO + O -> OO + CC(=O)C1C(C)C1Br; broken O-C in CC(=O)C1C(Br)C1CO 384, O-H in O 496; formed O-O in OO 210, C-H in CC(=O)C1C(C)C1Br 413; ΔH 880 - 623 = 257 kJ/mol

CC(=O)C1CC(CCO)CO1 + Br -> OCCC1COC(Br)C1 + CC=O; broken C-C in CC(=O)C1CC(CCO)CO1 327, Br-H in Br 365; formed C-Br in OCCC1COC(Br)C1 286, C-H in CC=O 373; ΔH 692 - 659 = 33 kJ/mol

CC(=O)C1CC(Cl)CS1 + Cl -> CC(=O)Cl + ClC1CCSC1; broken C-C in CC(=O)C1CC(Cl)CS1 316, Cl-H in Cl 431; formed C-Cl in CC(=O)Cl 352, C-H in ClC1CCSC1 384; ΔH 747 - 736 = 11 kJ/mol